Acidities of NC(=O)CC(O)F (computed, gas phase, 298.15 K, from a machine-learned potential, ±1.8 kJ/mol)

ion formed: atom | deprotonation enthalpy (kJ/mol)
NC(=O)CC([O-])F: O | 1437.7
[NH-]C(=O)CC(O)F: N | 1447.5
NC(=O)[CH-]C(O)F: C | 1493.7